Calculated bonds broken and formed (isolated molecules, 298.15 K, bond dissociation enthalpies in kcal/mol, machine-learned potential, ±0.5 kcal/mol)

CP(C)c1conn1 + C → CP(C)C + c1conn1; broken P-C in CP(C)c1conn1 97.1, C-H in C 104.7; formed P-C in CP(C)C 74.2, C-H in c1conn1 122.2; ΔH 201.8 - 196.4 = 5.4 kcal/mol